## Electron affinities of radicals (calculated, isolated molecules, 298.15 K, ±0.5 kcal/mol)

radical	anion	electron affinity (kcal/mol)
C#Cn1ccc([NH])c1	C#Cn1ccc([NH-])c1	28.4
CC1CCC[C](S(C)(=O)=O)O1	CC1CCC[C-](S(C)(=O)=O)O1	36.1
CC(C)(C)C1[N]C1c1ccc(F)cc1	CC(C)(C)C1[N-]C1c1ccc(F)cc1	37.6
[CH2]C(=O)N1CCN(OC(C)=O)CC1	[CH2-]C(=O)N1CCN(OC(C)=O)CC1	44.9
CC[CH]C(=O)OCOC(C)=O	CC[CH-]C(=O)OCOC(C)=O	45.1
[CH2]C(=O)ON1CCN(C(C)=O)CC1	[CH2-]C(=O)ON1CCN(C(C)=O)CC1	47.0
NCC([CH]C(=O)O)CCl	NCC([CH-]C(=O)O)CCl	49.2
[CH2]C(=O)OCOC(=O)CCC	[CH2-]C(=O)OCOC(=O)CCC	50.4
C=Cc1c[nH]c2cc(C[O])ccc12	C=Cc1c[nH]c2cc(C[O-])ccc12	50.6
[CH2]C(=O)OC1CCN(Br)C(=O)C1	[CH2-]C(=O)OC1CCN(Br)C(=O)C1	51.8
[CH2]S(=O)(=O)C1CCCC(C)O1	[CH2-]S(=O)(=O)C1CCCC(C)O1	52.3
CC(=O)OC1[CH]C(=O)N(Br)CC1	CC(=O)OC1[CH-]C(=O)N(Br)CC1	55.8
C=CC1=C[N]c2cc(CO)ccc21	C=Cc1c[n-]c2cc(CO)ccc12	60.7
[C]#Cn1ccc(N)c1	[C-]#Cn1ccc(N)c1	63.2
C=CC([O])=CC(C)=O	C=CC([O-])=CC(C)=O	67.7
NCC(CCl)CC([O])=O	NCC(CCl)CC(=O)[O-]	86.8